Computed positions (Å) and forces (meV/Å, ±9), one bond to hydrogen stretched or pressed. Atoms in the order of the SMILES, hydrogens last

| molecule | bond | relaxed length (Å) | length (Å) | force on H, away from its neighbour (meV/Å) | energy above the relaxed shape (meV) |
| --- | --- | --- | --- | --- | --- |
| CN(C[Si](C)(C)C)C(=O)CF | C5–H17 | 1.090 | 1.003 | 3722 | 150 |
| C=C[C@@H]1C=C[C@@H](c2ccc(C)cc2)C=C1 | C2–H18 | 1.085 | 0.955 | 6535 | 373 |
| C#CC[C@H](C=C)O/C=C\SC | C11–H23 | 1.087 | 1.306 | -4037 | 538 |
| COc1ccc([C@H](CN)c2ccccc2)cc1 | C1–H18 | 1.091 | 1.418 | -4316 | 961 |

CN(C[Si](C)(C)C)C(=O)CF

C1: at (-0.973, 2.114, 0.110); force (1, 17, -31)
N2: at (0.206, 1.300, 0.336); force (6, -4, 16)
C3: at (0.691, 0.509, -0.796); force (-6, -2, -13)
Si4: at (0.010, -1.257, -0.855); force (29, -57, 50)
C5: at (0.765, -2.084, -2.349); force (832, -1724, 2953)
C6: at (-1.852, -1.212, -1.031); force (-7, -29, 7)
C7: at (0.465, -2.155, 0.711); force (-23, 1, 11)
C8: at (0.945, 1.309, 1.465); force (-10, 24, -9)
O9: at (1.929, 0.595, 1.623); force (0, -6, 3)
C10: at (0.513, 2.227, 2.598); force (-5, -14, -11)
F11: at (0.314, 3.531, 2.168); force (3, -10, 7)
H12: at (-0.727, 3.016, -0.452); force (-5, -10, 13)
H13: at (-1.432, 2.406, 1.047); force (-3, 2, 5)
H14: at (-1.694, 1.532, -0.460); force (4, -2, 9)
H15: at (1.779, 0.459, -0.728); force (6, 2, 1)
H16: at (0.442, 1.052, -1.712); force (4, 6, 2)
H17: at (0.533, -1.600, -3.196); force (-871, 1810, -3133)
H18: at (1.853, -2.120, -2.270); force (7, -31, 67)
H19: at (0.407, -3.110, -2.445); force (18, -24, 71)
H20: at (-2.247, -2.227, -1.112); force (9, 14, -1)
H21: at (-2.164, -0.665, -1.921); force (-10, 14, -15)
H22: at (-2.326, -0.749, -0.164); force (-2, 5, 5)
H23: at (0.054, -1.648, 1.585); force (4, -16, -5)
H24: at (0.079, -3.177, 0.697); force (6, 24, -3)
H25: at (1.546, -2.192, 0.840); force (6, 1, 2)
H26: at (1.314, 2.224, 3.329); force (3, 5, 5)
H27: at (-0.413, 1.876, 3.057); force (6, 7, -3)

C=C[C@@H]1C=C[C@@H](c2ccc(C)cc2)C=C1

C1: at (4.734, 1.860, -2.067); force (-133, 72, -30)
C2: at (3.986, 1.011, -1.363); force (-2635, 4922, -2971)
C3: at (2.492, 1.126, -1.203); force (-26, 93, -82)
C4: at (2.140, 1.329, 0.243); force (8, -1, 6)
C5: at (1.387, 0.489, 0.953); force (-15, -13, -1)
C6: at (0.753, -0.754, 0.394); force (25, -15, 21)
C7: at (-0.745, -0.746, 0.634); force (-9, 11, -8)
C8: at (-1.358, -1.716, 1.420); force (25, -20, 6)
C9: at (-2.733, -1.698, 1.634); force (-28, 10, -8)
C10: at (-3.532, -0.708, 1.068); force (6, 15, -8)
C11: at (-5.012, -0.666, 1.323); force (10, -36, 17)
C12: at (-2.913, 0.262, 0.276); force (-13, -14, 12)
C13: at (-1.542, 0.245, 0.062); force (6, 15, -6)
C14: at (1.060, -0.925, -1.066); force (-32, -40, -12)
C15: at (1.813, -0.086, -1.776); force (15, 25, 6)
H16: at (4.290, 2.704, -2.579); force (31, -2, -5)
H17: at (5.804, 1.733, -2.150); force (10, -9, 5)
H18: at (4.393, 0.271, -0.917); force (2775, -5065, 3057)
H19: at (2.178, 2.009, -1.771); force (-27, -2, 8)
H20: at (2.554, 2.210, 0.719); force (1, 2, 1)
H21: at (1.183, 0.703, 1.996); force (4, 2, 8)
H22: at (1.152, -1.620, 0.936); force (-6, 15, -7)
H23: at (-0.756, -2.497, 1.868); force (-5, 7, 0)
H24: at (-3.189, -2.465, 2.245); force (-1, -2, 2)
H25: at (-5.236, -0.072, 2.210); force (0, 8, 8)
H26: at (-5.410, -1.666, 1.487); force (4, 15, -4)
H27: at (-5.543, -0.219, 0.485); force (-5, 5, -18)
H28: at (-3.516, 1.038, -0.180); force (-1, 3, -3)
H29: at (-1.081, 1.005, -0.557); force (-2, -10, 7)
H30: at (0.609, -1.782, -1.554); force (14, 19, 14)
H31: at (1.980, -0.276, -2.829); force (3, -5, -12)

C#CC[C@H](C=C)O/C=C\SC

C1: at (-0.774, 1.820, 4.361); force (-19, 14, 34)
C2: at (-0.202, 1.495, 3.351); force (13, -7, -20)
C3: at (0.451, 1.099, 2.107); force (4, 17, 4)
C4: at (-0.508, 0.364, 1.170); force (2, -26, 1)
C5: at (-0.988, -0.929, 1.763); force (-18, 14, 23)
C6: at (-0.706, -2.132, 1.270); force (-5, -17, 18)
O7: at (0.212, 0.172, -0.037); force (-22, -4, -34)
C8: at (-0.561, -0.072, -1.131); force (35, 6, 23)
C9: at (-0.011, -0.238, -2.336); force (-25, 4, -37)
S10: at (1.715, -0.198, -2.604); force (165, -3, -41)
C11: at (1.713, -0.079, -4.401); force (3372, -66, -954)
H12: at (-1.265, 2.115, 5.255); force (11, -9, -12)
H13: at (1.300, 0.447, 2.317); force (0, 6, -9)
H14: at (0.827, 1.981, 1.588); force (-4, -12, 8)
H15: at (-1.367, 1.016, 0.976); force (-5, 9, -3)
H16: at (-1.584, -0.828, 2.662); force (6, 0, -17)
H17: at (-0.107, -2.251, 0.378); force (11, 0, -13)
H18: at (-1.069, -3.026, 1.756); force (6, 8, -7)
H19: at (-1.629, -0.141, -0.971); force (-11, 4, -5)
H20: at (-0.651, -0.443, -3.181); force (-9, 0, -2)
H21: at (1.194, -0.925, -4.845); force (175, -40, -60)
H22: at (1.260, 0.853, -4.729); force (184, 20, -53)
H23: at (2.962, -0.104, -4.781); force (-3867, 81, 1158)

COc1ccc([C@H](CN)c2ccccc2)cc1

C1: at (-4.904, -1.850, -0.604); force (-904, 3095, -696)
O2: at (-3.635, -2.024, -1.202); force (-643, 229, 173)
C3: at (-2.636, -1.211, -0.766); force (137, 122, 84)
C4: at (-2.788, -0.221, 0.197); force (5, -35, -9)
C5: at (-1.684, 0.554, 0.563); force (-24, 18, 15)
C6: at (-0.435, 0.361, -0.009); force (32, -34, -41)
C7: at (0.743, 1.239, 0.363); force (22, -17, -13)
C8: at (0.979, 2.294, -0.718); force (-27, -32, -21)
N9: at (-0.178, 3.182, -0.789); force (10, 14, -5)
C10: at (1.967, 0.402, 0.676); force (-41, 4, 6)
C11: at (1.970, -0.356, 1.850); force (-23, 18, 0)
C12: at (3.047, -1.165, 2.178); force (-1, -15, 33)
C13: at (4.149, -1.238, 1.330); force (23, 13, -18)
C14: at (4.160, -0.489, 0.162); force (2, 11, -37)
C15: at (3.076, 0.326, -0.163); force (18, -26, 29)
C16: at (-0.304, -0.645, -0.974); force (-23, 16, 19)
C17: at (-1.384, -1.421, -1.352); force (-12, 6, 8)
H18: at (-5.421, -0.548, -0.822); force (1550, -3979, 631)
H19: at (-4.861, -2.028, 0.472); force (-41, 308, -42)
H20: at (-5.556, -2.585, -1.067); force (-87, 285, -108)
H21: at (-3.741, -0.040, 0.669); force (-10, -5, -5)
H22: at (-1.812, 1.329, 1.309); force (6, -9, -4)
H23: at (0.471, 1.784, 1.269); force (-3, 7, 14)
H24: at (1.198, 1.793, -1.669); force (-4, 5, 19)
H25: at (1.850, 2.891, -0.450); force (22, 14, 7)
H26: at (-0.995, 2.657, -1.075); force (-6, -4, -4)
H27: at (-0.028, 3.894, -1.491); force (-1, 0, 4)
H28: at (1.110, -0.310, 2.507); force (8, -4, -9)
H29: at (3.029, -1.739, 3.094); force (0, -1, -7)
H30: at (4.990, -1.868, 1.581); force (6, -9, 5)
H31: at (5.011, -0.537, -0.505); force (-16, 4, 20)
H32: at (3.109, 0.901, -1.077); force (4, 12, -21)
H33: at (0.664, -0.830, -1.423); force (15, -6, -9)
H34: at (-1.284, -2.201, -2.092); force (4, -9, -16)